Calculated bond lengths and angles (isolated molecules, atoms numbered as in the SMILES, hydrogens last)

**Nc1ccc(C/C(Cl)=N/O)cc1**

bond     length (Å)
N1-C2    1.397
C2:C3    1.397
C3:C4    1.386
C4:C5    1.394
C5-C6    1.508
C6-C7    1.496
C7-Cl8   1.727
C7=N9    1.271
N9-O10   1.390
C5:C11   1.391
C11:C12  1.389
C12:C2   1.394

angle       value (degrees)
N1-C2-C3    120.5
N1-C2-C12   120.7
C3-C2-C12   118.7
C2-C3-C4    120.5
C3-C4-C5    121.1
C4-C5-C6    120.3
C4-C5-C11   118.2
C6-C5-C11   121.5
C5-C6-C7    112.1
C6-C7-Cl8   116.7
C6-C7-N9    120.0
Cl8-C7-N9   123.3
C7-N9-O10   113.5
C5-C11-C12  121.1

**Nc1ccc(C/C(F)=N/O)cc1**

bond     length (Å)
N1-C2    1.397
C2:C3    1.394
C3:C4    1.389
C4:C5    1.391
C5-C6    1.510
C6-C7    1.487
C7-F8    1.332
C7=N9    1.267
N9-O10   1.399
C5:C11   1.394
C11:C12  1.386
C12:C2   1.397

angle       value (degrees)
N1-C2-C3    120.7
N1-C2-C12   120.5
C3-C2-C12   118.7
C2-C3-C4    120.4
C3-C4-C5    121.1
C4-C5-C6    121.4
C4-C5-C11   118.2
C6-C5-C11   120.3
C5-C6-C7    111.9
C6-C7-F8    115.1
C6-C7-N9    122.6
F8-C7-N9    122.3
C7-N9-O10   111.8
C5-C11-C12  121.1

**Nc1ccc(C/C(F)=N\O)cc1**

bond     length (Å)
N1-C2    1.397
C2:C3    1.395
C3:C4    1.389
C4:C5    1.391
C5-C6    1.510
C6-C7    1.489
C7-F8    1.334
C7=N9    1.266
N9-O10   1.407
C5:C11   1.394
C11:C12  1.386
C12:C2   1.397

angle       value (degrees)
N1-C2-C3    120.7
N1-C2-C12   120.5
C3-C2-C12   118.7
C2-C3-C4    120.4
C3-C4-C5    121.1
C4-C5-C6    121.4
C4-C5-C11   118.4
C6-C5-C11   120.3
C5-C6-C7    111.3
C6-C7-F8    114.4
C6-C7-N9    130.6
F8-C7-N9    114.9
C7-N9-O10   110.5
C5-C11-C12  121.0

**Nc1ccc(C/C(O)=N\O)cc1**

bond     length (Å)
N1-C2    1.398
C2:C3    1.396
C3:C4    1.387
C4:C5    1.394
C5-C6    1.510
C6-C7    1.493
C7-O8    1.351
C7=N9    1.275
N9-O10   1.415
C5:C11   1.392
C11:C12  1.389
C12:C2   1.395

angle       value (degrees)
N1-C2-C3    120.6
N1-C2-C12   120.7
C3-C2-C12   118.7
C2-C3-C4    120.6
C3-C4-C5    121.0
C4-C5-C6    120.6
C4-C5-C11   118.3
C6-C5-C11   121.1
C5-C6-C7    111.3
C6-C7-O8    114.1
C6-C7-N9    128.4
O8-C7-N9    117.6
C7-N9-O10   111.2
C5-C11-C12  121.1

**Nc1ccc(C/C=N/O)cc1**

bond     length (Å)
N1-C2    1.398
C2:C3    1.397
C3:C4    1.386
C4:C5    1.395
C5-C6    1.510
C6-C7    1.493
C7=N8    1.273
N8-O9    1.406
C5:C10   1.391
C10:C11  1.390
C11:C2   1.394

angle       value (degrees)
N1-C2-C3    120.6
N1-C2-C11   120.8
C3-C2-C11   118.6
C2-C3-C4    120.5
C3-C4-C5    121.2
C4-C5-C6    120.3
C4-C5-C10   118.0
C6-C5-C10   121.8
C5-C6-C7    111.4
C6-C7-N8    119.5
C7-N8-O9    110.5
C5-C10-C11  121.3
C10-C11-C2  120.4

**O=C(O)/C(CF)=N\O**

bond   length (Å)
O1=C2  1.212
C2-O3  1.331
C2-C4  1.489
C4-C5  1.493
C5-F6  1.404
C4=N7  1.292
N7-O8  1.345

angle     value (degrees)
O1-C2-O3  120.6
O1-C2-C4  122.2
O3-C2-C4  117.2
C2-C4-C5  120.9
C2-C4-N7  124.1
C5-C4-N7  114.9
C4-C5-F6  109.8
C4-N7-O8  119.0